**Enthalpies of isomers of C15H13NO, calculated (isolated molecules, 298.15 K, machine-learned potential, ±0.3 kcal/mol)**

isomer	ΔH relative to the lowest isomer listed (kcal/mol)
CC(=O)/C=C/c1cccc(-c2ccncc2)c1	0.0
CC(=O)/C=C\c1cccc(-c2ccncc2)c1	4.4